Computed enthalpies of homolysis (gas phase, 298.15 K, some bonds left out, machine-learned potential, ±0.019 eV)

**CC#CCCN=O**

bond	radicals formed	enthalpy of homolysis (eV)
C-C	methyl radical ([CH3]) + [C]#CCCN=O	5.452
C-C	[C]#CC + [CH2]CN=O	5.333
C-H	[CH2]C#CCCN=O + hydrogen atom ([H])	3.952
C-H	CC#C[CH]CN=O + hydrogen atom ([H])	3.836
C-H	CC#CC[CH]N=O + hydrogen atom ([H])	3.033
C-C	[CH2]C#CC + [CH2]N=O	2.114
C-N	[CH2]CC#CC + [N]=O	1.770

**CC(=O)C(C)N=O**

bond	radicals formed	enthalpy of homolysis (eV)
C-H	[CH2]C(=O)C(C)N=O + hydrogen atom ([H])	4.159
C-C	methyl radical ([CH3]) + CC([C]=O)N=O	3.577
C-H	C[C](N=O)C(C)=O + hydrogen atom ([H])	2.714
C-C	CC(=O)[CH]N=O + methyl radical ([CH3])	2.450
C-C	acetyl radical (C[C]=O) + C[CH]N=O	2.169
C-N	C[CH]C(C)=O + [N]=O	1.260